Electron affinities of radicals (computed, isolated molecules, 298.15 K, from a machine-learned potential, ±0.5 kcal/mol)

radical	anion	electron affinity (kcal/mol)
C=CC[N]C(=O)NCSC	C=CC[N-]C(=O)NCSC	64.7
C=CCNC(=O)[N]CSC	C=CCNC(=O)[N-]CSC	63.5
[CH2]C(=O)Oc1cc(C(C)=O)n[nH]1	[CH2-]C(=O)Oc1cc(C(C)=O)n[nH]1	65.2
[CH2]C(=O)c1cc(OC(C)=O)[nH]n1	[CH2-]C(=O)c1cc(OC(C)=O)[nH]n1	42.9
CC(=O)OC1=CC(C(C)=O)=N[N]1	CC(=O)Oc1cc(C(C)=O)n[n-]1	85.2
[O]P(=O)(O)Oc1ccccc1	O=P([O-])(O)Oc1ccccc1	106.6
[NH]CCNc1cccc(C(N)=O)c1	[NH-]CCNc1cccc(C(N)=O)c1	36.1
NCC[N]c1cccc(C(N)=O)c1	NCC[N-]c1cccc(C(N)=O)c1	47.8
[NH]C(=O)c1cccc(NCCN)c1	[NH-]C(=O)c1cccc(NCCN)c1	68.4
COC(=O)[CH]C(C)C	COC(=O)[CH-]C(C)C	36.6
[CH2]S(=O)(=O)C(C)=Cc1ccc(F)cc1	[CH2-]S(=O)(=O)C(C)=Cc1ccc(F)cc1	56.9
COc1cccc(C([NH])=O)c1	COc1cccc(C([NH-])=O)c1	70.7
CC(C)C[N]c1cccc(N)c1	CC(C)C[N-]c1cccc(N)c1	38.3
CC(C)CNc1cccc([NH])c1	CC(C)CNc1cccc([NH-])c1	36.9